Relaxed molecules: calculated positions (Å); atoms in the order of the SMILES, hydrogens last

11
CH5B2FO2
O -1.659 1.391 0.102
B -0.816 0.392 -0.269
O -1.347 -0.691 -0.910
C 0.727 0.524 0.050
B 1.277 -0.751 0.729
F 1.230 -1.891 0.034
H -2.565 1.199 -0.150
H -0.701 -1.374 -1.097
H 0.929 1.434 0.608
H 1.211 0.599 -0.931
H 1.715 -0.832 1.834

Bonds of each atom but hydrogen, with their lengths:
O1: B2 1.359, H7 0.960
B2: O1 1.359, O3 1.366, C4 1.581
O3: B2 1.366, H8 0.959
C4: B2 1.581, B5 1.546, H9 1.086, H10 1.096
B5: C4 1.546, F6 1.336, H11 1.191
F6: B5 1.336

SMILES: OB(O)CBF

22
C7H11NO3
C 0.051 -0.798 -2.946
C 0.573 -0.231 -1.653
O 1.364 0.690 -1.628
C 0.041 -0.844 -0.374
C -1.271 -0.135 0.013
C -0.790 1.177 0.633
C 0.519 0.821 1.355
N 0.272 0.731 2.833
O -0.601 -0.040 3.209
O 0.948 1.432 3.568
C 0.956 -0.554 0.819
H 0.485 -1.788 -3.094
H -1.031 -0.926 -2.907
H 0.328 -0.156 -3.776
H -0.118 -1.912 -0.527
H -1.945 0.020 -0.829
H -1.787 -0.735 0.760
H -1.519 1.623 1.304
H -0.553 1.901 -0.144
H 1.281 1.582 1.247
H 0.788 -1.308 1.586
H 2.007 -0.552 0.544

Bonds of each atom but hydrogen, with their lengths:
C1: C2 1.505, H12 1.091, H13 1.090, H14 1.085
C2: C1 1.505, O3 1.214, C4 1.515
O3: C2 1.214
C4: C2 1.515, C5 1.541, C11 1.531, H15 1.091
C5: C4 1.541, C6 1.529, H16 1.090, H17 1.088
C6: C5 1.529, C7 1.537, H18 1.087, H19 1.088
C7: C6 1.537, N8 1.501, C11 1.539, H20 1.082
N8: C7 1.501, O9 1.224, O10 1.220
O9: N8 1.224
O10: N8 1.220
C11: C4 1.531, C7 1.539, H21 1.089, H22 1.086

Double bonds: C2=O3, N8=O9

SMILES: CC(=O)[C@@H]1CC[C@@H]([N+](=O)[O-])C1